Computed geometry of FC(F)(F)O[C@]12CCCC[C@@H]1[C@H](C(F)(F)F)CCC2, C12H16F6O (gas phase, Å, at the energy minimum)

Rotational constants (GHz): 0.494, 0.344, 0.293

35
FC(F)(F)O[C@]12CCCC[C@@H]1[C@H](C(F)(F)F)CCC2 C12H16F6O
C 0.563 2.575 -0.919
H -1.192 1.784 -1.932
H -0.011 -1.104 2.540
C -0.558 0.331 -0.479
O 0.445 -0.331 -1.321
H -1.444 2.242 -0.259
C 1.653 -1.732 1.498
C -1.919 -0.376 -0.480
H 2.139 0.690 0.377
F -0.562 0.018 -3.293
F 2.241 -1.777 0.302
H -0.811 -3.027 1.465
H -2.451 -1.148 1.468
H -0.248 -2.526 -0.117
F 2.477 -1.065 2.321
F -0.466 -1.980 -2.517
C 0.181 -0.801 -2.536
H 0.420 3.080 1.160
H -2.665 0.385 -0.252
C -0.691 -2.166 0.811
C 0.248 -1.153 1.479
F 1.332 -1.000 -3.161
C -0.731 1.778 -0.946
H -0.656 0.774 1.558
F 1.617 -2.995 1.959
H 1.721 1.167 2.010
H -2.147 -0.721 -1.486
C 1.125 2.573 0.494
C -2.037 -1.523 0.528
H 0.372 3.593 -1.259
C 1.358 1.149 0.984
H -2.738 -2.269 0.157
H 1.286 2.135 -1.608
C 0.089 0.292 0.915
H 2.061 3.129 0.540